# Conformers of CN(C)[C@H]1CCSC[C@H]1C#C[C@H]1CC[C@]2(CO)CCC[C@H](N)C[C@H]12 (computed, gas phase, atoms numbered as in the SMILES, hydrogens last, ±0.4 kJ/mol)

{"conformer": "1", "shape": "C1-N2-C4-C5 82°; C14-C15-C16-O17 -63°; C15-C16-O17-H46 -68°; C20-C21-N22-H54 -178°; N2 on C4 equatorial; C10 on C9 axial", "relative_energy_kj_per_mol": 0.00}
{"conformer": "2", "shape": "C1-N2-C4-C5 -55°; C14-C15-C16-O17 59°; C15-C16-O17-H46 65°; C20-C21-N22-H54 -178°; N2 on C4 equatorial; C10 on C9 axial", "relative_energy_kj_per_mol": 2.47}
{"conformer": "3", "shape": "C1-N2-C4-C5 82°; C14-C15-C16-O17 -67°; C15-C16-O17-H46 69°; C20-C21-N22-H54 56°; N2 on C4 equatorial; C10 on C9 axial", "relative_energy_kj_per_mol": 3.27}
{"conformer": "4", "shape": "C1-N2-C4-C5 -165°; C14-C15-C16-O17 -65°; C15-C16-O17-H46 177°; C20-C21-N22-H54 -68°; N2 on C4 equatorial; C10 on C9 axial", "relative_energy_kj_per_mol": 4.36}
{"conformer": "5", "shape": "C1-N2-C4-C5 -61°; C14-C15-C16-O17 174°; C15-C16-O17-H46 -168°; C20-C21-N22-H54 55°; N2 on C4 equatorial; C10 on C9 axial", "relative_energy_kj_per_mol": 8.04}